Interaction energies of COCCCO and ammonia, N, O···H, calculated (gas phase, molecules kept rigid in the shapes that they have in contact, zero with the same shapes far apart, ±0.004 eV):

distance (Å)  energy (eV)
1.75          -0.068
1.95          -0.169
2.15          -0.191
2.35          -0.179
2.55          -0.156
2.85          -0.119
3.15          -0.089
3.65          -0.055
4.15          -0.035
5.15          -0.016
6.15          -0.009
8.15          -0.004